Relaxed molecules, calculated positions (Å). Atoms in the order of the SMILES, hydrogens last

atom x y z
C1 -0.741 0.642 -3.658
C2 -0.386 1.309 -2.359
O3 -0.345 2.520 -2.255
C4 -0.069 0.396 -1.197
C5 0.143 1.136 0.114
O6 1.178 2.099 -0.007
C7 0.599 0.229 1.249
O8 1.870 -0.324 0.952
C9 -0.344 -0.919 1.533
C10 0.121 -1.713 2.755
C11 -0.765 -2.844 3.024
N12 -1.488 -3.728 3.207
H13 -0.931 1.390 -4.422
H14 0.075 -0.009 -3.970
H15 -1.622 0.012 -3.526
H16 -0.884 -0.327 -1.110
H17 0.827 -0.180 -1.447
H18 -0.792 1.625 0.411
H19 0.905 2.695 -0.714
H20 0.674 0.864 2.140
H21 2.427 0.415 0.684
H22 -1.350 -0.535 1.702
H23 -0.379 -1.587 0.672
H24 0.147 -1.077 3.638
H25 1.130 -2.086 2.588

Bonds of each atom but hydrogen, with their lengths:
C1: C2 1.503, H13 1.086, H14 1.089, H15 1.091
C2: C1 1.503, O3 1.216, C4 1.511
O3: C2 1.216
C4: C2 1.511, C5 1.520, H16 1.093, H17 1.094
C5: C4 1.520, O6 1.419, C7 1.523, H18 1.096
O6: C5 1.419, H19 0.964
C7: C5 1.523, O8 1.418, C9 1.513, H20 1.097
O8: C7 1.418, H21 0.963
C9: C7 1.513, C10 1.530, H22 1.090, H23 1.090
C10: C9 1.530, C11 1.462, H24 1.089, H25 1.089
C11: C10 1.462, N12 1.157
N12: C11 1.157

Double bond: C2=O3
Triple bond: C11#N12

SMILES: CC(=O)C[C@H](O)[C@H](O)CCC#N


atom x y z
C1 0.775 -3.471 0.101
C2 0.113 -2.316 0.108
C3 0.128 -1.353 1.254
C4 0.759 -0.007 0.876
C5 0.841 0.937 2.069
Cl6 1.922 0.312 3.349
C7 0.003 0.690 -0.234
C8 -1.342 1.034 -0.080
C9 -2.030 1.688 -1.096
C10 -1.382 2.008 -2.284
C11 -0.044 1.668 -2.449
C12 0.641 1.016 -1.429
H13 0.745 -4.133 -0.753
H14 1.364 -3.785 0.954
H15 -0.463 -2.028 -0.765
H16 0.680 -1.785 2.090
H17 -0.896 -1.173 1.598
H18 1.777 -0.194 0.528
H19 -0.134 1.083 2.528
H20 1.242 1.901 1.770
H21 -1.861 0.786 0.836
H22 -3.070 1.945 -0.960
H23 -1.916 2.515 -3.075
H24 0.467 1.910 -3.371
H25 1.683 0.753 -1.563

Bonds of each atom but hydrogen, with their lengths:
C1: C2 1.331, H13 1.081, H14 1.083
C2: C1 1.331, C3 1.497, H15 1.085
C3: C2 1.497, C4 1.534, H16 1.091, H17 1.095
C4: C3 1.534, C5 1.524, C7 1.513, H18 1.092
C5: C4 1.524, Cl6 1.788, H19 1.087, H20 1.086
Cl6: C5 1.788
C7: C4 1.513, C8 1.397, C12 1.393
C8: C7 1.397, C9 1.390, H21 1.082
C9: C8 1.390, C10 1.391, H22 1.080
C10: C9 1.391, C11 1.390, H23 1.081
C11: C10 1.390, C12 1.391, H24 1.082
C12: C7 1.393, C11 1.391, H25 1.083

Double bond: C1=C2
Aromatic bonds: C7:C8, C7:C12, C8:C9, C9:C10, C10:C11, C11:C12

SMILES: C=CC[C@H](CCl)c1ccccc1


atom x y z
O1 -1.090 0.386 -0.504
C2 -1.215 -0.049 0.619
C3 -1.623 -1.403 1.004
C4 -1.899 -2.438 0.185
C5 -1.896 -2.574 -1.246
C6 -1.663 -1.795 -2.348
C7 -1.840 -2.635 -3.483
C8 -2.168 -3.861 -3.001
O9 -2.210 -3.851 -1.652
O10 -0.991 0.690 1.725
C11 -0.534 2.037 1.489
C12 0.950 2.087 1.282
C13 1.492 2.136 -0.002
C14 2.870 2.169 -0.190
C15 3.687 2.146 0.924
F16 5.019 2.179 0.751
C17 3.186 2.094 2.212
C18 1.808 2.066 2.381
H19 -1.695 -1.570 2.068
H20 -2.174 -3.363 0.676
H21 -1.399 -0.756 -2.325
H22 -1.737 -2.364 -4.518
H23 -2.392 -4.802 -3.471
H24 -0.817 2.573 2.391
H25 -1.064 2.449 0.634
H26 0.830 2.135 -0.855
H27 3.308 2.209 -1.175
H28 3.865 2.081 3.053
H29 1.394 2.027 3.380

Bonds of each atom but hydrogen, with their lengths:
O1: C2 1.211
C2: O1 1.211, C3 1.466, O10 1.349
C3: C2 1.466, C4 1.348, H19 1.079
C4: C3 1.348, C5 1.437, H20 1.083
C5: C4 1.437, C6 1.370, O9 1.376
C6: C5 1.370, C7 1.423, H21 1.072
C7: C6 1.423, C8 1.358, H22 1.075
C8: C7 1.358, O9 1.350, H23 1.075
O9: C5 1.376, C8 1.350
O10: C2 1.349, C11 1.442
C11: O10 1.442, C12 1.499, H24 1.087, H25 1.087
C12: C11 1.499, C13 1.395, C18 1.394
C13: C12 1.395, C14 1.391, H26 1.080
C14: C13 1.391, C15 1.382, H27 1.079
C15: C14 1.382, F16 1.344, C17 1.383
F16: C15 1.344
C17: C15 1.383, C18 1.389, H28 1.081
C18: C12 1.394, C17 1.389, H29 1.082

Double bonds: O1=C2, C3=C4
Aromatic bonds: C5:C6, C5:O9, C6:C7, C7:C8, C8:O9, C12:C13, C12:C18, C13:C14, C14:C15, C15:C17, C17:C18

SMILES: O=C(/C=C\c1ccco1)OCc1ccc(F)cc1


atom x y z
O1 -2.832 -0.123 1.472
C2 -1.656 -0.048 1.218
C3 -1.071 -0.098 -0.184
C4 -0.124 -1.268 -0.290
C5 1.203 -1.113 -0.221
N6 1.801 0.136 -0.106
C7 1.015 1.247 -0.384
C8 -0.319 1.180 -0.459
H9 -0.902 0.067 2.019
H10 -1.915 -0.212 -0.865
H11 -0.532 -2.262 -0.386
H12 1.881 -1.952 -0.261
H13 2.778 0.199 -0.323
H14 1.553 2.169 -0.546
H15 -0.878 2.076 -0.684

Bonds of each atom but hydrogen, with their lengths:
O1: C2 1.205
C2: O1 1.205, C3 1.520, H9 1.106
C3: C2 1.520, C4 1.509, C8 1.508, H10 1.090
C4: C3 1.509, C5 1.338, H11 1.079
C5: C4 1.338, N6 1.390, H12 1.079
N6: C5 1.390, C7 1.389, H13 1.003
C7: N6 1.389, C8 1.338, H14 1.080
C8: C3 1.508, C7 1.338, H15 1.080

Double bonds: O1=C2, C4=C5, C7=C8

SMILES: O=CC1C=CNC=C1